**Calculated geometry (gas phase, Å, at the energy minimum)**

**CC(=O)[C@H]1NC[C@@H]2N[C@H](C(=O)OC3(N(C)C)CCC3)NC[C@@H]2S1, C15H26N4O3S**

Rotational constants (GHz): 0.471, 0.147, 0.135

49
C15H26N4O3S
H 0.82 -1.76 3.41
H -4.45 4.51 -0.92
H 3.16 0.54 -0.80
C -2.39 1.82 -1.63
C -0.02 2.62 -0.40
H 3.25 -2.78 1.33
H -1.35 -1.40 0.51
N 2.24 2.01 0.31
N -0.09 -2.61 1.72
H -1.46 0.41 -2.72
H -1.31 -3.12 0.08
H 1.05 3.35 1.36
H 2.89 1.93 1.08
C 2.33 -3.19 1.74
N 1.15 0.71 -1.41
C -4.27 3.45 -1.06
C 1.20 -3.92 0.07
H -0.19 -0.63 2.49
S -1.55 1.72 0.02
C -1.29 -2.42 0.91
H 2.33 -3.05 2.82
C -0.28 2.08 -2.88
O 2.43 -0.36 1.77
C 0.63 2.05 -1.66
H 1.41 -5.18 1.85
C -0.09 -1.67 2.83
C 1.98 -0.43 0.65
C 2.03 -4.60 1.18
N -1.58 1.42 -2.74
O 1.32 -1.46 0.14
H 1.79 -3.71 -0.81
C 2.18 0.72 -0.36
O -2.34 4.13 -2.27
H 0.26 -4.40 -0.22
H -2.16 -2.60 1.53
H -4.32 2.93 -0.10
H -3.22 1.13 -1.54
H 0.50 1.68 1.50
C 1.11 -2.67 0.96
H 2.89 -5.19 0.86
H -0.26 3.67 -0.54
C 0.93 2.42 0.80
H -0.46 3.11 -3.15
C -2.94 3.24 -1.72
H 0.24 1.59 -3.71
H 0.40 0.10 -1.12
H -0.94 -1.90 3.47
H -5.05 3.03 -1.70
H 1.48 2.69 -1.90

**Nc1ccc(O)s1, C4H5NOS**

Rotational constants (GHz): 5.111, 1.828, 1.351

12
C4H5NOS
H 0.63 -0.29 -2.27
H -1.40 -1.78 -2.46
H -0.24 1.50 2.61
O -1.72 -1.72 -1.56
S -1.20 -0.70 0.82
H 1.36 1.36 2.24
N 0.47 0.88 2.25
C 0.16 0.37 0.98
C 0.25 -0.27 -1.26
H 1.72 1.10 -0.30
C 0.84 0.49 -0.19
C -0.86 -0.93 -0.86

**CS/C=C/[C@H](C=O)NC(C)=O, C7H11NO2S**

Rotational constants (GHz): 1.237, 0.502, 0.378

22
C7H11NO2S
H 0.56 -0.44 3.30
C -0.12 -0.57 1.20
H 2.25 4.37 -1.52
H 0.05 2.01 0.42
C -1.39 -1.34 -0.73
H 1.07 3.17 -2.09
H 0.73 4.14 -0.63
H -2.95 -2.64 -1.34
H -1.37 -3.45 -1.24
H -1.73 -2.32 -2.57
C 0.99 1.48 0.34
H -0.42 -2.57 0.63
H 1.99 -0.37 0.52
C 1.51 3.64 -1.21
H -0.93 0.14 1.35
C 0.25 -1.17 2.54
N -0.56 -1.62 0.32
S 2.36 2.43 -0.19
O -1.71 -0.19 -1.00
O 0.24 -2.36 2.76
C 1.07 0.19 0.66
C -1.88 -2.52 -1.51

**C[C@H](C(=O)[C@]12CCCC[C@H]1CCOC2)c1ccoc1N(O)/C=N/O, C17H24N2O5**

Rotational constants (GHz): 0.471, 0.146, 0.131

48
C17H24N2O5
H -2.11 -2.22 0.71
H -1.02 2.12 1.68
O -0.31 -7.03 0.23
C -0.75 -0.64 1.31
H -1.04 2.73 -3.40
H 1.74 -0.21 2.89
O -0.78 -0.77 -1.06
H -2.91 -0.77 1.31
C -1.91 3.31 -1.53
C 1.90 1.37 -0.70
C -0.58 1.47 -0.35
O 1.98 -3.16 1.50
C -0.25 2.26 0.92
H -0.81 4.43 -3.01
H -0.73 0.15 2.05
C -0.05 -4.88 0.48
C -2.06 -1.43 1.45
H 2.15 3.19 0.46
C 0.54 3.09 -1.98
H -0.30 -7.63 -0.51
H -2.20 1.20 -1.71
H -0.21 3.33 0.70
C 0.76 -2.73 1.06
H -2.12 -1.86 2.45
C 2.06 2.10 0.62
O 0.97 1.84 1.50
H -2.89 3.53 -1.97
H 2.96 1.77 1.15
C 0.56 1.69 -1.37
C 2.47 -2.17 2.29
H -1.75 4.07 -0.75
C 1.61 -1.13 2.35
C -0.82 3.43 -2.58
H 1.32 3.15 -2.75
H 1.97 0.30 -0.51
H -2.70 1.84 -0.15
H 0.79 3.85 -1.23
H -0.13 -5.09 1.54
C 0.48 -1.49 1.55
N 0.05 -3.53 0.17
H -0.13 -2.53 -1.40
C -0.69 -0.04 -0.09
H 0.40 0.98 -2.18
N -0.11 -5.78 -0.41
H 3.43 -2.36 2.74
H 2.73 1.64 -1.36
O 0.42 -3.30 -1.18
C -1.94 1.91 -0.93

**C[C@H](C(=O)[C@]12CCCC[C@@H]1CCOC2)c1ccoc1N(O)/C=N\O, C17H24N2O5**

Rotational constants (GHz): 0.397, 0.202, 0.183

48
C17H24N2O5
H 0.34 1.83 2.84
H -2.04 2.90 2.72
O -1.34 -3.01 -2.39
C -2.00 2.86 0.55
C 1.69 0.71 1.09
C -0.06 -2.47 0.51
O -1.01 0.11 -0.97
H -0.39 -1.03 2.00
C -0.52 0.03 0.13
C 1.29 2.12 -1.37
H 1.44 3.03 -1.95
H -2.78 -0.60 1.47
H -0.60 -3.90 2.17
C -0.75 -1.22 0.99
H -2.54 1.91 0.43
H 0.91 3.16 0.43
C 0.64 -2.75 -0.62
H 0.76 -5.67 0.60
H -1.04 0.82 2.47
H 2.56 -1.00 -1.06
H -2.75 3.65 0.48
C 0.54 -4.63 0.47
C 2.63 1.60 -0.89
C -0.97 3.00 -0.57
C -2.27 -1.46 1.04
H -2.50 -2.34 1.64
C -1.31 2.87 1.91
H 3.26 1.29 -1.72
H -2.09 -3.34 -2.90
O 1.01 -4.06 -0.66
H 1.33 -1.77 -3.71
H -1.33 2.53 -1.48
H 2.19 1.49 1.67
H 1.69 -0.21 1.67
H 3.15 2.37 -0.31
N 1.05 -1.94 -1.67
N -0.48 -2.58 -3.42
C 0.27 1.19 0.76
O 2.47 -1.77 -1.65
H -2.64 -1.61 0.03
C -0.43 1.63 2.08
C 0.63 -2.12 -2.97
C -0.13 -3.72 1.22
O 2.46 0.44 -0.07
C 0.39 2.41 -0.17
H 0.81 1.38 -2.02
H -0.71 3.78 1.99
H -0.81 4.06 -0.79

**C/N=C(/Cc1ccc(N)cc1)C(C)C, C12H18N2**

Rotational constants (GHz): 1.265, 0.397, 0.368

32
C12H18N2
H 0.69 -4.31 0.31
C 1.42 1.10 0.41
H -0.12 5.24 0.69
H 0.97 4.75 1.84
C -1.92 -1.54 -1.31
H 2.09 0.35 0.82
H -0.68 -1.27 1.92
C 0.40 3.28 0.57
H -1.09 -2.93 0.08
H -2.36 -1.30 1.39
N 1.46 -2.38 -0.07
H -0.69 1.60 -2.16
C -0.14 1.79 -1.25
H 2.10 -3.85 1.25
H -1.29 0.01 0.88
C 0.50 -1.67 -0.52
C 1.27 2.31 1.07
H -1.65 -2.08 -2.22
H 0.51 -3.20 1.67
N 0.19 4.48 1.27
C -0.97 -1.87 -0.16
C -1.34 -1.06 1.09
H -1.91 -0.47 -1.52
H 1.92 -0.69 -1.71
H 1.82 2.50 1.98
H -0.98 3.75 -1.00
C 1.17 -3.48 0.84
H -2.93 -1.82 -1.03
H 0.28 -0.55 -2.34
C 0.72 0.81 -0.76
C -0.31 3.01 -0.60
C 0.88 -0.53 -1.43